# Bond strengths of CC(=[N+]=[N-])c1cccs1 (calculated, isolated molecules, 298.15 K, some bonds left out, ±0.5 kcal/mol)

{"bond": "C-H", "radicals_formed": "CC(=[N+]=[N-])c1cc[c]s1 + hydrogen atom ([H])", "bond_dissociation_enthalpy_kcal_per_mol": 118.1}
{"bond": "C-H", "radicals_formed": "CC(=[N+]=[N-])c1[c]ccs1 + hydrogen atom ([H])", "bond_dissociation_enthalpy_kcal_per_mol": 115.9}
{"bond": "C-H", "radicals_formed": "CC(=[N+]=[N-])c1c[c]cs1 + hydrogen atom ([H])", "bond_dissociation_enthalpy_kcal_per_mol": 115.3}
{"bond": "C-C", "radicals_formed": "methyl radical ([CH3]) + [N-]=[N+]=[C]c1cccs1", "bond_dissociation_enthalpy_kcal_per_mol": 79.4}
{"bond": "C-H", "radicals_formed": "[CH2]C(=[N+]=[N-])c1cccs1 + hydrogen atom ([H])", "bond_dissociation_enthalpy_kcal_per_mol": 75.1}